Bond lengths and angles (computed, isolated molecules, atoms numbered as in the SMILES, hydrogens last)

Nc1nsnc1C#Cc1nnc(OC(F)(F)F)s1

bond	length (Å)
N1-C2	1.364
C2:N3	1.317
N3:S4	1.634
S4:N5	1.620
N5:C6	1.325
C6-C7	1.416
C7#C8	1.211
C8-C9	1.413
C9:N10	1.307
N10:N11	1.367
N11:C12	1.290
C12-O13	1.352
O13-C14	1.378
C14-F15	1.318
C14-F16	1.317
C14-F17	1.318
C12:S18	1.721
C6:C2	1.439
S18:C9	1.736
N1-H19	1.004
N1-H20	1.005

angle	value (degrees)
N1-C2-N3	123.1
N1-C2-C6	123.9
N3-C2-C6	113.0
C2-N3-S4	107.1
N3-S4-N5	99.5
S4-N5-C6	106.9
N5-C6-C7	123.5
N5-C6-C2	113.5
C7-C6-C2	123.0
C6-C7-C8	173.2
C7-C8-C9	178.1
C8-C9-N10	123.5
C8-C9-S18	122.0
N10-C9-S18	114.5

O=S(=O)(N[C@@H]1CCCN(C(F)F)[C@@H]1Br)c1ccccc1

bond	length (Å)
O1=S2	1.425
S2=O3	1.426
S2-N4	1.635
N4-C5	1.452
C5-C6	1.520
C6-C7	1.523
C7-C8	1.518
C8-N9	1.469
N9-C10	1.430
C10-F11	1.347
C10-F12	1.349
N9-C13	1.404
C13-Br14	2.062
S2-C15	1.764
C15:C16	1.393
C16:C17	1.388
C17:C18	1.393
C18:C19	1.391
C19:C20	1.391
C13-C5	1.528
C20:C15	1.391
N4-H21	1.012
C5-H22	1.094
C6-H23	1.092
C6-H24	1.088
C7-H25	1.089
C7-H26	1.092
C8-H27	1.085
C8-H28	1.097
C10-H29	1.093
C13-H30	1.082
C16-H31	1.081
C17-H32	1.080
C18-H33	1.081
C19-H34	1.080
C20-H35	1.080

angle	value (degrees)
O1-S2-O3	122.5
O1-S2-N4	105.2
O1-S2-C15	108.5
O3-S2-N4	106.9
O3-S2-C15	107.0
N4-S2-C15	105.6
S2-N4-C5	120.5
N4-C5-C6	110.9
N4-C5-C13	113.0
C6-C5-C13	111.7
C5-C6-C7	109.9
C6-C7-C8	111.1
C7-C8-N9	109.8
C8-N9-C10	113.2

CC(C)(C)[C@@H]1C[C@@H](S)CO1

bond	length (Å)
C1-C2	1.528
C2-C3	1.526
C2-C4	1.527
C2-C5	1.531
C5-C6	1.545
C6-C7	1.529
C7-S8	1.807
C7-C9	1.519
C9-O10	1.414
O10-C5	1.434
C1-H11	1.088
C1-H12	1.091
C1-H13	1.091
C3-H14	1.089
C3-H15	1.091
C3-H16	1.091
C4-H17	1.090
C4-H18	1.090
C4-H19	1.091
C5-H20	1.097
C6-H21	1.091
C6-H22	1.087
C7-H23	1.089
S8-H24	1.338
C9-H25	1.088
C9-H26	1.096

angle	value (degrees)
C1-C2-C3	109.3
C1-C2-C4	109.0
C1-C2-C5	108.4
C3-C2-C4	110.2
C3-C2-C5	111.1
C4-C2-C5	108.7
C2-C5-C6	116.2
C2-C5-O10	109.1
C6-C5-O10	106.0
C5-C6-C7	103.6
C6-C7-S8	110.6
C6-C7-C9	101.1
S8-C7-C9	115.5
C7-C9-O10	103.7